## Calculated reaction thermochemistry (gas phase, 298.15 K, ±0.03 eV)

| reaction | type | ΔH (eV) |
| --- | --- | --- |
| N#CCOC(=O)NCC1CC1 + ClCl (chlorine) = N#CCOC(=O)NCC1CC1Cl + Cl (hydrogen chloride) | chlorination of a saturated carbon | -1.238 |
| N#Cc1ccc(C=CC(=O)CC2CC2)cc1 + O[N+](=O)[O-] (nitric acid) = N#Cc1ccc(C=CC(=O)CC2CC2)cc1[N+](=O)[O-] + O (water) | nitration of the aromatic ring with nitric acid | -0.990 |
| OCc1cccnc1F = O=Cc1cccnc1F + [H][H] (hydrogen) | loss of hydrogen from the alcohol | 0.708 |